**Bonds broken and formed (calculated, gas phase, 298.15 K, bond dissociation enthalpies in kcal/mol, from a machine-learned potential, ±0.6 kcal/mol)**

CC(=O)c1ccc2c(C#N)c[nH]c2c1 + hydrogen fluoride (F) -> N#Cc1c[nH]c2cc(F)ccc12 + acetaldehyde (CC=O): ΔH 20.0 kcal/mol
  broken: C-C in CC(=O)c1ccc2c(C#N)c[nH]c2c1 99.0, F-H in hydrogen fluoride (F) 136.3
  formed: C-F in N#Cc1c[nH]c2cc(F)ccc12 126.2, C-H in acetaldehyde (CC=O) 89.1

CC(=O)c1ccc2c(C3CC3)c[nH]c2c1 + hydrogen ([H][H]) -> acetaldehyde (CC=O) + c1ccc2c(C3CC3)c[nH]c2c1: ΔH 1.7 kcal/mol
  broken: C-C in CC(=O)c1ccc2c(C3CC3)c[nH]c2c1 99.5, H-H in hydrogen ([H][H]) 104.1
  formed: C-H in acetaldehyde (CC=O) 89.1, C-H in c1ccc2c(C3CC3)c[nH]c2c1 112.8

CC(=O)c1ccc2c(CN)c[nH]c2c1 + chloromethane (CCl) -> methane (C) + CC(=O)c1cc(Cl)c2c(CN)c[nH]c2c1: ΔH -5.6 kcal/mol
  broken: H-C in CC(=O)c1ccc2c(CN)c[nH]c2c1 112.9, C-Cl in chloromethane (CCl) 83.6
  formed: H-C in methane (C) 104.7, C-Cl in CC(=O)c1cc(Cl)c2c(CN)c[nH]c2c1 97.4